Conformers (computed, isolated molecules, atoms numbered as in the SMILES, hydrogens last, from a machine-learned potential, ±0.1 kcal/mol)

CP(C)/C=C\c1ccnnn1:

conformer,shape,ΔE (kcal/mol)
1,C1-P2-C4-C5 81°; C4-C5-C6-C7 167°,0.00
2,C1-P2-C4-C5 -167°; C4-C5-C6-C7 -21°,1.03
3,C1-P2-C4-C5 -129°; C4-C5-C6-C7 4°,1.28

CP(C)/C=C/c1cncs1:

conformer,shape,ΔE (kcal/mol)
1,C1-P2-C4-C5 132°; C4-C5-C6-C7 179°,0.00
2,C1-P2-C4-C5 133°; C4-C5-C6-C7 -16°,1.70

CP(C)/C=C\c1cncs1:

conformer,shape,ΔE (kcal/mol)
1,C1-P2-C4-C5 146°; C4-C5-C6-C7 180°,0.00
2,C1-P2-C4-C5 -169°; C4-C5-C6-C7 -180°,0.07
3,C1-P2-C4-C5 -171°; C4-C5-C6-C7 -17°,1.57
4,C1-P2-C4-C5 160°; C4-C5-C6-C7 25°,1.83